**Conformers (calculated, gas phase, atoms numbered as in the SMILES, hydrogens last, machine-learned potential, ±0.1 kcal/mol)**

**C=C(C)CCN=O**

conformer,shape,energy above the lowest (kcal/mol)
1,C1-C2-C4-C5 115°; C2-C4-C5-N6 -66°; C4-C5-N6-O7 118°,0.00
2,C1-C2-C4-C5 109°; C2-C4-C5-N6 179°; C4-C5-N6-O7 -2°,0.01
3,C1-C2-C4-C5 1°; C2-C4-C5-N6 -179°; C4-C5-N6-O7 0°,0.05
4,C1-C2-C4-C5 0°; C2-C4-C5-N6 175°; C4-C5-N6-O7 119°,0.05
5,C1-C2-C4-C5 -111°; C2-C4-C5-N6 175°; C4-C5-N6-O7 112°,0.25

**CP(C)NC(=S)Nc1ccccc1**

conformer,shape,energy above the lowest (kcal/mol)
1,C1-P2-N4-C5 -129°; P2-N4-C5-S6 -179°; N4-C5-N7-C8 -179°; C5-N7-C8-C9 172°,0.00
2,C1-P2-N4-C5 -135°; P2-N4-C5-S6 -177°; N4-C5-N7-C8 -178°; C5-N7-C8-C9 0°,0.04
3,C1-P2-N4-C5 85°; P2-N4-C5-S6 -5°; N4-C5-N7-C8 -5°; C5-N7-C8-C9 -48°,0.29
4,C1-P2-N4-C5 -86°; P2-N4-C5-S6 6°; N4-C5-N7-C8 1°; C5-N7-C8-C9 125°,0.74
5,C1-P2-N4-C5 54°; P2-N4-C5-S6 -5°; N4-C5-N7-C8 -5°; C5-N7-C8-C9 130°,1.20